**Computed geometry (isolated molecules, Å, at the energy minimum)**

COC(=O)[C@]1(NC(=O)c2conn2)SCC[C@H]2CC[C@@]21C(C)=O, C14H17N3O5S:

40
COC(=O)[C@]1(NC(=O)c2conn2)SCC[C@H]2CC[C@@]21C(C)=O C14H17N3O5S
C -0.9926 0.0502 2.0225
C 2.5424 -1.0385 0.0370
H -1.9156 -1.0495 -2.2828
H 1.4050 -0.3533 1.6187
O 5.6041 -1.8325 1.7997
N 4.7383 -1.3265 2.8390
C 0.7248 0.4871 -1.4237
O 0.2309 -0.0197 -2.5494
H -2.5713 3.0780 -0.1000
C -2.2080 2.2315 0.4771
O -0.0436 0.0540 2.7839
C 0.7529 0.5909 -3.7375
H -2.7449 -2.2651 -1.3106
N 1.4324 -0.5373 0.6233
C -0.6877 2.1799 0.7974
H -2.4993 -1.4394 2.0535
H -3.7434 0.1160 -1.2657
H -0.3479 2.5295 1.7681
N 3.6464 -1.0261 2.3111
H 0.2770 0.0728 -4.5617
H -2.8129 2.1269 1.3761
C -2.1707 -1.3397 -1.2661
H -0.0944 2.6390 0.0113
H -2.2437 -0.5934 3.5937
H -1.5857 1.2035 -1.2463
H 5.3547 -2.1141 -0.2310
H -3.4639 -0.6003 0.3102
C -2.9656 -0.2247 -0.5779
C 0.2563 -0.2398 -0.1453
C -2.3143 -0.4711 2.5170
O 1.4294 1.4606 -1.3702
S -0.6295 -1.8426 -0.4288
H 1.8309 0.4578 -3.7670
H 0.5171 1.6518 -3.7558
C -0.7693 0.6300 0.6102
O 2.6406 -1.2755 -1.1561
C 3.6682 -1.2816 0.9579
C -2.0035 0.9032 -0.2789
H -3.1411 0.1879 2.2656
C 4.8973 -1.7798 0.6815

Rotational constants (GHz): 0.397, 0.193, 0.161

COC(=O)[C@]1(NC(=O)c2conn2)SCC[C@@H]2CC[C@]21C(C)=O, C14H17N3O5S:

40
COC(=O)[C@]1(NC(=O)c2conn2)SCC[C@@H]2CC[C@]21C(C)=O C14H17N3O5S
C 0.3623 -0.8564 4.5910
O 0.5765 1.7473 -2.7451
C 2.4831 -3.1398 -0.3874
H -0.9566 1.5925 1.3096
C -2.1779 0.9039 -2.5030
C 2.1574 1.7004 -0.9811
C -1.7252 1.2918 -1.1121
C -0.3001 0.8918 -0.6721
C -1.4866 2.6842 -0.5060
H -3.2666 0.8446 -2.5381
H 3.3752 -2.5234 -0.3198
H -2.3767 0.7733 -0.4023
H 2.2285 2.7755 -0.8073
H -0.5564 -0.3545 -3.2178
H 2.3554 -3.4810 -1.4111
C -0.4604 1.9936 0.4284
C -1.5608 -0.4649 -2.8149
O 1.3344 -2.3899 0.0280
H 2.5415 -3.9789 0.2956
C -0.2176 -0.6242 -0.3314
H -0.9999 3.3581 -1.2088
H 0.4315 2.5349 0.7290
C -0.2330 -1.0053 3.3833
H 2.9259 1.4175 -1.6936
S -1.4499 -1.5569 -1.3625
H 1.3048 -0.4378 4.8915
C 0.2561 -0.6212 2.0465
H -2.3329 3.1831 -0.0410
C 1.0912 -1.3122 -0.7134
C 0.8094 1.4207 -1.6025
O -0.4370 -1.3472 5.5266
H 2.3005 1.1810 -0.0373
H -1.4609 -1.3756 1.2286
H -1.8391 1.6128 -3.2545
O 1.3400 -0.0815 1.8928
N -1.4458 -1.6147 3.6187
N -0.5925 -0.9026 1.0343
O 1.7594 -0.9695 -1.6557
H -2.1524 -1.0394 -3.5261
N -1.6048 -1.8300 4.8409

Rotational constants (GHz): 0.393, 0.187, 0.172

COC(=O)[C@]1(NC(C)=O)C[C@H](OC2CCCC2)c2ccccc21, C18H23NO4:

46
COC(=O)[C@]1(NC(C)=O)C[C@H](OC2CCCC2)c2ccccc21 C18H23NO4
C 0.2272 -1.1715 0.2118
H 4.5509 1.6989 -0.5539
H -1.8686 -0.6441 3.8346
C -2.1891 0.3937 3.9054
C -1.8492 -0.8288 -4.4947
H -1.4292 3.2024 3.4234
C -0.8154 2.3182 3.2439
H -0.2074 -2.1831 2.0562
H -2.2941 -1.8191 -4.5460
H 4.6573 0.6167 -1.9708
O 2.4376 0.6418 -3.3674
C 1.0742 -3.3387 0.7624
H 2.3248 -4.2643 -0.7179
N -0.0242 -0.1727 -3.0444
C -1.0102 1.2865 4.3657
H 2.1745 -2.3647 -2.3075
C 0.9004 -1.2217 -0.9959
C 4.1020 1.4237 -1.5004
H 0.5157 -0.0448 -3.8844
H 4.0649 2.2750 -2.1744
C 1.6561 -2.3293 -1.3573
H 0.6493 1.6918 -0.3757
H 1.1547 -4.1708 1.4478
C -0.5667 0.0931 0.3516
H -1.2050 1.7653 5.3236
H -0.8486 1.5186 -1.3134
C 0.6890 0.0515 -1.8013
H -2.6385 -0.0991 -4.6642
C 2.0492 0.6009 -2.2235
H -1.0955 -0.7261 -5.2719
C 0.3098 -2.2293 1.1076
H -2.9520 0.1384 1.8500
O 2.7755 0.9857 -1.1795
H -3.0253 0.4248 4.6015
O -0.3434 0.6608 1.6277
H -3.3883 1.6652 2.6038
C -1.2999 -0.6250 -3.1042
O -1.9716 -0.8337 -2.1068
H -0.1084 0.6881 4.4769
H -1.6264 -0.1273 0.2114
H -1.5289 2.2965 1.1721
C -1.3352 1.6125 2.0041
C 1.7384 -3.3923 -0.4643
H 0.2182 2.6363 3.1234
C -0.0543 0.9798 -0.8031
C -2.5946 0.9204 2.5179

Rotational constants (GHz): 0.347, 0.180, 0.172

COC(=O)[C@]1(NC(C)=O)C[C@@H](OC2CCCC2)c2ccccc21, C18H23NO4:

46
COC(=O)[C@]1(NC(C)=O)C[C@@H](OC2CCCC2)c2ccccc21 C18H23NO4
H 0.5680 -3.3879 4.1713
C -3.3827 -0.4601 -3.4349
H -1.4032 0.1246 1.1466
H -0.3669 2.3768 -3.2861
H -2.0288 3.9909 1.9052
C 2.5486 0.8509 -1.2005
H -0.9591 -0.9313 -0.2181
C 0.2071 1.3240 -1.4976
C 0.7253 0.1620 0.5215
C 2.3932 -2.5733 2.3324
C -0.7888 0.0346 0.2523
C -2.1806 -0.3192 -2.5323
H -0.5541 -2.3453 1.5433
H -0.6516 -1.5491 3.1133
H -1.0363 4.8303 0.6992
C -1.5640 2.4196 -0.1538
O -2.5340 3.0582 -0.4834
C -1.0475 4.0365 1.4409
O 1.3950 -1.0530 0.7729
H 3.1499 -2.5126 1.5533
C 1.3258 -1.4898 2.1248
H 0.9037 0.8427 1.3631
C 1.7602 2.0435 -3.1565
H -3.0447 -0.3967 -4.4670
H 2.1830 -4.6995 2.8418
H 3.3474 0.3992 -0.6293
O -0.7331 2.7813 0.8224
H -0.4462 -4.2494 3.0167
H 2.8830 -2.4153 3.2950
C -0.0198 -2.1672 2.4761
H -2.9676 1.4156 -1.7501
C -1.1293 1.1113 -0.8079
H 3.8133 1.5443 -2.7881
C 0.4472 1.9668 -2.7027
C 2.8013 1.4868 -2.4124
H 1.5133 -0.6236 2.7686
H -4.1441 0.2962 -3.2583
O -1.2594 -1.1152 -2.5546
N -2.2104 0.7544 -1.6970
H -3.8114 -1.4481 -3.2860
C 1.2382 0.7803 -0.7498
C 0.3499 -3.5122 3.1080
H 1.9761 2.5268 -4.0990
H 1.3817 -4.2080 1.3480
C 1.6273 -3.8944 2.3643
H -0.2750 4.1934 2.1841

Rotational constants (GHz): 0.328, 0.177, 0.175